Calculated conformers (gas phase, atoms numbered as in the SMILES, hydrogens last, machine-learned potential, ±0.004 eV):

C=C(C1CC1)C1CC1

{"conformer": "1", "shape": "C1-C2-C3-C4 -92°; C1-C2-C6-C7 -93°", "delta_e_ev": 0.000}
{"conformer": "2", "shape": "C1-C2-C3-C4 19°; C1-C2-C6-C7 -88°", "delta_e_ev": 0.021}

C=C(C1CC1)P(C)C

{"conformer": "1", "shape": "C1-C2-C3-C4 -16°; C1-C2-P6-C7 15°", "delta_e_ev": 0.000}
{"conformer": "2", "shape": "C1-C2-C3-C4 15°; C1-C2-P6-C7 -140°", "delta_e_ev": 0.009}
{"conformer": "3", "shape": "C1-C2-C3-C4 -101°; C1-C2-P6-C7 -23°", "delta_e_ev": 0.013}

C=C(CC)C1CC1

{"conformer": "1", "shape": "C1-C2-C3-C4 -1°; C1-C2-C5-C6 -22°", "delta_e_ev": 0.000}
{"conformer": "2", "shape": "C1-C2-C3-C4 -116°; C1-C2-C5-C6 -27°", "delta_e_ev": 0.013}